Calculated conformers (gas phase, atoms numbered as in the SMILES, hydrogens last, ±0.1 kcal/mol)

C=CC[C@@H](C=O)Cc1ccc(N)cc1

conformer: shape | relative energy (kcal/mol)
- 1: C1-C2-C3-C4 -121°; C2-C3-C4-C5 -67°; C3-C4-C5-O6 -4°; C3-C4-C7-C8 63°; C4-C7-C8-C9 67° | 0.00
- 2: C1-C2-C3-C4 117°; C2-C3-C4-C5 168°; C3-C4-C5-O6 5°; C3-C4-C7-C8 172°; C4-C7-C8-C9 104° | 0.63
- 3: C1-C2-C3-C4 111°; C2-C3-C4-C5 -64°; C3-C4-C5-O6 132°; C3-C4-C7-C8 60°; C4-C7-C8-C9 -107° | 0.65
- 4: C1-C2-C3-C4 113°; C2-C3-C4-C5 65°; C3-C4-C5-O6 14°; C3-C4-C7-C8 176°; C4-C7-C8-C9 -76° | 0.70
- 5: C1-C2-C3-C4 -120°; C2-C3-C4-C5 67°; C3-C4-C5-O6 125°; C3-C4-C7-C8 65°; C4-C7-C8-C9 74° | 0.70

C=CC[C@@H](C=O)Cc1ccco1

- 1: C1-C2-C3-C4 -121°; C2-C3-C4-C5 -66°; C3-C4-C5-O6 125°; C3-C4-C7-C8 59°; C4-C7-C8-C9 -119° | 0.00
- 2: C1-C2-C3-C4 117°; C2-C3-C4-C5 169°; C3-C4-C5-O6 -12°; C3-C4-C7-C8 -58°; C4-C7-C8-C9 117° | 0.23
- 3: C1-C2-C3-C4 114°; C2-C3-C4-C5 69°; C3-C4-C5-O6 10°; C3-C4-C7-C8 67°; C4-C7-C8-C9 -115° | 0.75
- 4: C1-C2-C3-C4 118°; C2-C3-C4-C5 168°; C3-C4-C5-O6 109°; C3-C4-C7-C8 167°; C4-C7-C8-C9 100° | 0.83
- 5: C1-C2-C3-C4 -119°; C2-C3-C4-C5 -69°; C3-C4-C5-O6 112°; C3-C4-C7-C8 162°; C4-C7-C8-C9 97° | 1.19

C=CC[C@@H](C=O)NC(C)=O

- 1: C1-C2-C3-C4 -115°; C2-C3-C4-C5 -65°; C3-C4-C5-O6 121°; C3-C4-N7-C8 70°; C4-N7-C8-C9 -179° | 0.00
- 2: C1-C2-C3-C4 118°; C2-C3-C4-C5 -62°; C3-C4-C5-O6 126°; C3-C4-N7-C8 78°; C4-N7-C8-C9 173° | 0.00
- 3: C1-C2-C3-C4 120°; C2-C3-C4-C5 179°; C3-C4-C5-O6 118°; C3-C4-N7-C8 98°; C4-N7-C8-C9 172° | 0.74
- 4: C1-C2-C3-C4 104°; C2-C3-C4-C5 63°; C3-C4-C5-O6 119°; C3-C4-N7-C8 78°; C4-N7-C8-C9 175° | 0.82
- 5: C1-C2-C3-C4 116°; C2-C3-C4-C5 180°; C3-C4-C5-O6 -74°; C3-C4-N7-C8 -179°; C4-N7-C8-C9 -172° | 1.30

C=CC[C@@H](C=O)SC

- 1: C1-C2-C3-C4 4°; C2-C3-C4-C5 67°; C3-C4-C5-O6 -144°; C3-C4-S7-C8 171° | 0.00
- 2: C1-C2-C3-C4 -116°; C2-C3-C4-C5 66°; C3-C4-C5-O6 -141°; C3-C4-S7-C8 172° | 0.00
- 3: C1-C2-C3-C4 -119°; C2-C3-C4-C5 178°; C3-C4-C5-O6 20°; C3-C4-S7-C8 -57° | 0.12
- 4: C1-C2-C3-C4 130°; C2-C3-C4-C5 -176°; C3-C4-C5-O6 20°; C3-C4-S7-C8 -53° | 0.16
- 5: C1-C2-C3-C4 121°; C2-C3-C4-C5 66°; C3-C4-C5-O6 -140°; C3-C4-S7-C8 171° | 0.36